Electron affinities of radicals (computed, isolated molecules, 298.15 K, ±0.018 eV):

radical	anion	electron affinity (eV)
O=C1[CH]CCO1	O=C1[CH-]CCO1	1.701